Isomers of C9H17NO3 (computed, isolated molecules, 298.15 K, ±1 kJ/mol):

{"isomer": "CC(C)(C)CC(=O)O/N=C/CCO", "delta_h_relative_to_the_lowest_isomer_listed_kj_per_mol": 0.0}
{"isomer": "CC(C)(C)CC(=O)O/N=C\\CCO", "delta_h_relative_to_the_lowest_isomer_listed_kj_per_mol": 12.9}